Distorted molecules: calculated positions (Å) and forces (meV/Å, ±9); atoms in the order of the SMILES, hydrogens last

**C=CCc1cc(-c2ccc(OC)cc2)no1**

Energy above the relaxed shape: 535 meV

atom x y z Fx Fy Fz
C1 2.968 -1.941 -4.311 8 -67 -7
C2 2.202 -0.862 -4.172 -16 74 14
C3 0.704 -0.890 -4.204 8 -26 8
C4 0.115 -0.460 -2.905 2 -2 -10
C5 0.596 -0.407 -1.640 9 6 16
C6 -0.504 0.079 -0.873 19 -17 -20
C7 -0.561 0.325 0.572 -63 12 48
C8 -1.775 0.558 1.213 -369 -38 -506
C9 -1.830 0.790 2.583 -2091 -159 -2352
C10 -0.660 0.766 3.197 631 1106 7286
O11 -0.597 0.996 4.671 23 -362 -2253
C12 -1.821 1.238 5.337 183 -115 -401
C13 0.568 0.555 2.700 1436 -448 -1843
C14 0.610 0.327 1.336 448 -85 -286
N15 -1.551 0.301 -1.633 -13 -6 -28
O16 -1.162 -0.041 -2.928 -1 10 43
H17 2.534 -2.921 -4.460 7 23 1
H18 4.045 -1.872 -4.283 8 3 -1
H19 2.661 0.109 -4.016 -11 -30 -6
H20 0.327 -0.224 -4.981 -9 14 -15
H21 0.355 -1.895 -4.446 -2 12 5
H22 1.577 -0.691 -1.307 -9 5 -9
H23 -2.685 0.557 0.631 10 -17 -66
H24 -2.787 0.964 3.050 193 11 168
H25 -2.502 0.391 5.233 -67 7 53
H26 -2.303 2.141 4.960 -81 49 37
H27 -1.570 1.372 6.384 5 9 35
H28 1.469 0.560 3.294 -248 51 157
H29 1.566 0.159 0.861 -9 -18 -69

**O=C(O)[C@H]1CCN([N+](=O)[O-])C(=O)C1**

Energy above the relaxed shape: 4988 meV

atom x y z Fx Fy Fz
O1 -1.652 -2.245 -1.723 1622 -1148 2034
C2 -0.981 -2.325 -0.668 -3401 3697 -3023
O3 -0.695 -3.466 -0.074 3684 6611 5914
C4 -0.574 -0.948 -0.060 -2247 -3384 5390
C5 0.867 -0.866 -0.320 1669 1698 6103
C6 1.364 0.462 0.498 5573 -4798 -3409
N7 0.674 1.510 0.120 -5168 5104 -1990
N8 1.073 2.777 0.586 8628 -5214 6527
O9 2.107 2.822 1.494 -3074 -2028 -2067
O10 0.767 3.753 0.163 -4489 6789 -4600
C11 -0.830 1.471 0.249 6134 -5421 -2394
O12 -1.376 2.380 0.550 -5480 8891 3516
C13 -1.447 0.318 -0.271 3734 -3987 -5140
H14 -0.999 -4.041 -0.612 -3303 -6909 -5759
H15 -0.793 -1.126 1.142 1144 45 -2454
H16 1.430 -1.754 0.120 -764 1163 -843
H17 1.033 -0.704 -1.284 1026 404 -4217
H18 2.476 0.672 0.363 -1232 -436 -440
H19 1.343 0.318 1.465 -556 -1372 5218
H20 -1.172 0.416 -1.404 -1530 425 1306
H21 -2.450 0.203 -0.069 -1969 -130 325

**C=CC[C@H](C)OC(=O)C[N+](=O)[O-]**

Energy above the relaxed shape: 9837 meV

atom x y z Fx Fy Fz
C1 -1.902 -1.153 -1.077 -1222 8408 -9433
C2 -1.996 -1.129 0.120 1803 6618 8928
C3 -1.550 0.068 1.014 -1824 39 -1063
C4 -0.097 -0.002 1.387 859 10136 -2837
C5 0.343 1.461 2.263 -2579 -5698 1270
O6 0.926 0.243 0.145 -4869 3149 4423
C7 1.271 -0.884 -0.272 406 30518 -17911
O8 1.370 -1.796 0.092 2605 -34451 14498
C9 1.873 -0.545 -1.734 2110 9270 7471
N10 1.513 0.916 -2.257 1944 -2059 1014
O11 0.473 1.053 -2.884 752 726 463
O12 2.438 1.719 -2.005 -2081 -130 -818
H13 -2.394 -1.795 -1.591 -1722 -5294 -3615
H14 -2.225 -0.107 -1.557 1748 -1716 390
H15 -1.847 -1.982 0.481 251 -7151 4330
H16 -2.048 0.021 1.982 -172 -240 159
H17 -2.011 1.066 0.564 1809 -1826 652
H18 0.354 -0.679 1.897 1823 -5068 3002
H19 -0.106 1.274 3.280 -526 907 -1145
H20 1.331 1.446 2.550 2553 -51 -377
H21 0.049 2.244 1.682 -890 2204 -1025
H22 1.539 -1.098 -2.337 -4777 -8038 -8637
H23 2.905 -0.493 -1.730 1997 -255 263

**O[C@H]1O[C@H]1C(F)F**

Energy above the relaxed shape: 358 meV

atom x y z Fx Fy Fz
O1 -1.252 -0.085 -1.252 -1071 -2834 56
C2 -0.958 -0.731 -0.031 306 2379 118
O3 0.207 -1.450 0.100 759 -1908 -1281
C4 0.219 -0.193 0.687 -1120 -77 1677
C5 1.087 0.814 0.095 40 1961 -1638
F6 2.350 0.738 0.479 1460 -1131 478
F7 0.747 2.071 0.497 -992 92 181
H8 -1.798 -0.791 -1.717 972 1654 364
H9 -1.800 -1.093 0.534 -238 -150 -72
H10 0.255 -0.235 1.767 -110 201 170
H11 1.046 0.810 -0.992 -5 -188 -52

**CO[C@](O)(CCF)N(C)C**

Energy above the relaxed shape: 8963 meV

atom x y z Fx Fy Fz
C1 -1.196 -2.012 0.903 7736 473 1656
O2 -1.143 -0.675 0.458 -1661 1681 -60
C3 0.078 0.172 0.243 822 -11236 4195
O4 0.800 0.153 1.607 152 -812 -4477
C5 -0.359 1.405 -0.083 -4861 4680 -4186
C6 -1.409 2.072 0.742 -3525 -3870 5233
F7 -1.052 2.189 2.347 278 -189 -3126
N8 0.907 -0.666 -0.734 6901 5378 19454
C9 0.508 -0.916 -1.806 -12471 79 -14048
C10 2.266 -0.094 -0.624 -8717 -2349 -8473
H11 -0.741 -2.615 0.146 451 -586 -612
H12 -1.996 -2.563 1.202 -3577 224 667
H13 -0.401 -2.179 1.876 -2010 625 -2447
H14 0.205 0.690 2.077 -1180 1291 1593
H15 -0.815 1.422 -1.223 953 -181 2610
H16 0.460 1.984 -0.132 2919 2462 -335
H17 -2.377 1.337 1.018 2771 1753 -1481
H18 -1.843 3.022 0.632 449 1336 -943
H19 -0.630 -1.253 -1.815 2085 -230 155
H20 1.010 -1.453 -2.449 3005 -3695 -2558
H21 0.311 -0.053 -2.516 240 855 -161
H22 2.806 -0.597 -1.209 4696 -4587 -3963
H23 2.547 0.007 0.186 4696 1293 13780
H24 2.215 0.743 -1.112 -155 5606 -2474

**NCCCS**

Energy above the relaxed shape: 3023 meV

atom x y z Fx Fy Fz
N1 -1.575 -0.698 -0.140 5784 89 5734
C2 -0.121 -1.119 -0.116 -285 1363 -3072
C3 0.749 -0.010 -0.696 2952 -667 9097
C4 0.436 1.331 0.085 14921 -4908 412
S5 0.876 1.375 1.790 -791 -873 1455
H6 -1.962 -1.485 0.204 -2476 -2700 1320
H7 -1.936 -0.482 -0.937 -2247 1439 -6329
H8 0.116 -2.046 -0.628 -415 -334 -357
H9 0.196 -1.257 0.852 225 -246 2442
H10 0.564 0.202 -1.583 -1754 1461 -8225
H11 1.929 -0.150 -0.609 -2576 -247 -8
H12 1.333 1.931 -0.258 -1774 373 -254
H13 -0.386 1.618 -0.022 -12194 4829 -2128
H14 -0.180 0.627 2.247 631 421 -89

**NC(=O)CSSCCc1ccccc1**

Energy above the relaxed shape: 10982 meV

atom x y z Fx Fy Fz
N1 -2.063 0.392 3.307 6807 -18246 -1073
C2 -1.989 -0.385 2.014 -11878 19052 1842
O3 -2.950 0.169 1.196 4632 -1552 2074
C4 -1.825 -1.582 1.818 10512 -10375 -6883
S5 -0.132 -1.854 2.554 2304 -608 1531
S6 1.111 -0.342 1.854 -718 -66 801
C7 2.195 -1.138 0.689 -4137 -2942 -2133
C8 1.196 -1.343 -0.819 -4205 776 9955
C9 0.726 -0.075 -1.204 -1870 6328 -5717
C10 -0.608 0.553 -1.244 9738 -1869 -625
C11 -0.709 1.716 -1.869 -4053 2801 -58
C12 0.186 2.468 -2.514 3471 -849 266
C13 1.549 1.976 -2.620 -1429 3663 -2238
C14 1.660 0.735 -2.232 2866 -7511 6430
H15 -2.350 1.147 3.179 -5512 15075 -2281
H16 -1.424 0.112 4.013 440 454 456
H17 -2.253 -2.345 2.191 -3968 -4810 2879
H18 -1.323 -1.962 0.794 -2556 1471 1330
H19 2.904 -0.424 0.460 2015 970 -309
H20 2.414 -2.173 1.056 544 1216 -458
H21 1.607 -1.818 -1.524 3608 -3861 -5118
H22 0.258 -1.988 -0.347 2401 1278 -1322
H23 -1.323 0.013 -0.954 -5968 -3480 2816
H24 -1.715 2.140 -1.735 325 94 -473
H25 -0.066 3.432 -2.765 -448 1945 -862
H26 2.359 2.575 -3.149 -1181 -1004 795
H27 2.680 0.104 -2.019 -1739 2052 -1623

**CC(C)/C=C\[C@H]1C[C@H]1c1cccs1**

Energy above the relaxed shape: 5212 meV

atom x y z Fx Fy Fz
C1 2.745 2.017 2.176 1705 1104 -5704
C2 1.961 1.608 0.785 4384 -77 1419
C3 1.862 2.667 -0.178 -436 7472 -488
C4 0.743 1.128 1.128 -9488 -7205 466
C5 -0.054 -0.090 0.824 11464 2276 -2332
C6 0.648 -1.178 -0.002 2090 1919 -758
C7 0.328 -2.628 0.080 -5746 2885 3066
C8 -0.202 -1.874 -1.069 -631 702 -1314
C9 -1.639 -1.518 -1.427 -457 -1177 2097
C10 -2.830 -2.151 -0.857 7457 3669 -3369
C11 -3.915 -1.550 -1.170 -2024 4910 -3735
C12 -3.697 -0.444 -2.045 -2986 57 989
S13 -2.105 -0.127 -2.346 1203 -1116 558
H14 3.831 2.285 1.883 -1815 312 485
H15 2.137 2.793 2.517 -354 1310 1188
H16 2.871 1.206 2.761 -314 -2578 2145
H17 2.498 0.884 0.236 1016 -1401 -18
H18 1.233 3.616 0.249 1128 -2009 -335
H19 2.861 3.213 -0.278 -1036 -1003 -431
H20 1.324 2.643 -1.147 689 -1224 464
H21 -0.033 1.565 1.685 -4 2431 1047
H22 -0.992 -0.234 0.989 -5651 -349 1589
H23 1.825 -0.979 -0.304 -3330 -247 706
H24 1.064 -3.272 0.015 3174 -3200 -520
H25 -0.455 -2.769 0.888 1169 -465 -911
H26 0.321 -2.097 -1.947 945 -117 -1219
H27 -2.692 -2.920 -0.318 709 -5491 3947
H28 -4.800 -1.829 -0.802 -3472 -726 929
H29 -4.474 0.276 -2.356 614 -661 40